## Bonds broken and formed (computed, isolated molecules, 298.15 K, bond dissociation enthalpies in kJ/mol, machine-learned potential, ±2 kJ/mol)

CCc1cscc1OC + Cl (hydrogen chloride) -> CCl (chloromethane) + COc1cscc1C
Broken: C-C in CCc1cscc1OC 325.4, Cl-H in Cl (hydrogen chloride) 431.1
Formed: C-Cl in CCl (chloromethane) 349.7, C-H in COc1cscc1C 376.6
ΔH = 756.5 - 726.3 = 30.2 kJ/mol

COC(=O)c1cc(N(C)C)[nH]n1 + F (hydrogen fluoride) -> CF (fluoromethane) + CN(C)c1cc(C(=O)O)n[nH]1
Broken: C-O in COC(=O)c1cc(N(C)C)[nH]n1 365.5, F-H in F (hydrogen fluoride) 570.3
Formed: C-F in CF (fluoromethane) 461.5, O-H in CN(C)c1cc(C(=O)O)n[nH]1 463.7
ΔH = 935.8 - 925.2 = 10.6 kJ/mol